## Conformers of C[S@@](=O)NC(=S)NN (calculated, gas phase, atoms numbered as in the SMILES, hydrogens last, ±0.4 kJ/mol)

conformer  shape                                                                                                     energy above the lowest (kJ/mol)
1          C1-S2-N4-C5 90°; S2-N4-C5-S6 -18°; N4-C5-N7-N8 -5°; C5-N7-N8-H14 122°                                     0.0
2          C1-S2-N4-C5 173°; S2-N4-C5-S6 -148°; N4-C5-N7-N8 176°; C5-N7-N8-H14 -40°; hydrogen bond N7-H···O3 2.21 Å  1.1
3          C1-S2-N4-C5 94°; S2-N4-C5-S6 -23°; N4-C5-N7-N8 170°; C5-N7-N8-H14 -36°                                    6.3
4          C1-S2-N4-C5 91°; S2-N4-C5-S6 -20°; N4-C5-N7-N8 4°; C5-N7-N8-H14 54°                                       11.6
5          C1-S2-N4-C5 129°; S2-N4-C5-S6 143°; N4-C5-N7-N8 -25°; C5-N7-N8-H14 136°                                   16.0

15
C[S@@](=O)NC(=S)NN conformer 1, 0.0 kJ/mol
C -2.4060 0.6943 -0.7188
S -0.7989 1.3309 -1.1799
O -0.7168 2.6799 -0.6046
N 0.1171 0.3908 -0.0679
C 0.6086 -0.8286 -0.3737
S 0.0596 -1.7485 -1.6453
N 1.5795 -1.2848 0.4526
N 2.0946 -0.4831 1.4729
H -2.4180 -0.3772 -0.9046
H -2.5626 0.9320 0.3305
H -3.1347 1.2049 -1.3452
H 0.5682 0.9318 0.6617
H 1.9589 -2.1926 0.2392
H 1.9719 -0.9401 2.3659
H 3.0785 -0.3098 1.3173

15
C[S@@](=O)NC(=S)NN conformer 2, 1.1 kJ/mol
C -0.2414 1.5093 -2.3426
S -0.1330 1.3552 -0.5626
O -1.4916 1.5304 -0.0358
N 0.1565 -0.3343 -0.6303
C 0.4799 -1.0247 0.5296
S 1.4840 -2.3377 0.5017
N -0.1219 -0.5382 1.6290
N 0.0106 -1.1396 2.8866
H -0.5145 2.5434 -2.5352
H -1.0197 0.8371 -2.6962
H 0.7248 1.2901 -2.7933
H 0.6443 -0.6895 -1.4404
H -0.9108 0.0850 1.5302
H -0.0146 -2.1450 2.7386
H 0.9474 -0.9414 3.2207

15
C[S@@](=O)NC(=S)NN conformer 3, 6.3 kJ/mol
C -1.2038 2.2311 -0.6605
S 0.3774 1.5884 -1.1920
O 1.3677 2.6247 -0.8704
N 0.5824 0.4700 0.1159
C 0.2001 -0.8369 0.0007
S -0.9453 -1.3290 -1.0923
N 0.8168 -1.6766 0.8658
N 0.4074 -3.0033 1.0466
H -1.9181 1.4120 -0.6313
H -1.0590 2.6855 0.3166
H -1.4990 2.9764 -1.3962
H 1.4317 0.7015 0.6184
H 1.3071 -1.2922 1.6551
H -0.6067 -3.0190 0.9742
H 0.7412 -3.5326 0.2494

15
C[S@@](=O)NC(=S)NN conformer 4, 11.6 kJ/mol
C -2.1483 -0.4623 -1.2486
S -1.1153 0.9929 -1.1398
O -1.8841 1.9817 -0.3715
N -0.0264 0.3776 0.0552
C 1.1145 -0.2796 -0.2772
S 1.3454 -0.9655 -1.7726
N 2.0540 -0.3601 0.6921
N 1.9253 0.0902 2.0046
H -2.9125 -0.2441 -1.9917
H -1.5313 -1.3010 -1.5617
H -2.5926 -0.6196 -0.2687
H -0.0835 0.9245 0.9044
H 2.8533 -0.9343 0.4913
H 1.1027 -0.3008 2.4455
H 1.8987 1.1003 2.0389